Computed conformers (gas phase, atoms numbered as in the SMILES, hydrogens last, ±0.1 kcal/mol)

**OC[C@@H](NO)c1nnco1**

| conformer | shape | ΔE (kcal/mol) |
| --- | --- | --- |
| 1 | H11-O1-C2-C3 -61°; O1-C2-C3-N4 -59°; C2-C3-N4-O5 167°; C3-N4-O5-H16 123°; C2-C3-C6-N7 -35°; hydrogen bond O1-H···N7 2.08 Å | 0.00 |
| 2 | H11-O1-C2-C3 -68°; O1-C2-C3-N4 -56°; C2-C3-N4-O5 -66°; C3-N4-O5-H16 -126°; C2-C3-C6-N7 -18°; hydrogen bond O1-H···N7 2.14 Å | 0.05 |
| 3 | H11-O1-C2-C3 69°; O1-C2-C3-N4 173°; C2-C3-N4-O5 57°; C3-N4-O5-H16 127°; C2-C3-C6-N7 11°; hydrogen bond O1-H···N7 2.15 Å | 1.67 |
| 4 | H11-O1-C2-C3 -166°; O1-C2-C3-N4 59°; C2-C3-N4-O5 58°; C3-N4-O5-H16 125°; C2-C3-C6-N7 9° | 2.25 |
| 5 | H11-O1-C2-C3 -48°; O1-C2-C3-N4 62°; C2-C3-N4-O5 -178°; C3-N4-O5-H16 120°; C2-C3-C6-N7 101° | 2.67 |

**OC[C@@H](Nc1cccc2ccc(Cl)nc12)C1C[C@H]2CCCC[C@@H]2C1**

| conformer | shape | ΔE (kcal/mol) |
| --- | --- | --- |
| 1 | H25-O1-C2-C3 53°; O1-C2-C3-N4 -59°; C2-C3-N4-C5 -93°; C3-N4-C5-C6 22°; C2-C3-C16-C17 57°; C17 on C18 equatorial; C24 on C23 equatorial | 0.00 |
| 2 | H25-O1-C2-C3 165°; O1-C2-C3-N4 -67°; C2-C3-N4-C5 -70°; C3-N4-C5-C6 -22°; C2-C3-C16-C17 173°; C17 on C18 equatorial; C24 on C23 equatorial | 1.81 |
| 3 | H25-O1-C2-C3 -70°; O1-C2-C3-N4 59°; C2-C3-N4-C5 62°; C3-N4-C5-C6 74°; C2-C3-C16-C17 61°; C17 on C18 equatorial; C24 on C23 equatorial; hydrogen bond O1-H···N14 2.05 Å | 2.50 |
| 4 | H25-O1-C2-C3 -24°; O1-C2-C3-N4 45°; C2-C3-N4-C5 69°; C3-N4-C5-C6 -58°; C2-C3-C16-C17 -65°; C17 on C18 equatorial; C24 on C23 equatorial; hydrogen bond N4-H···N14 2.14 Å | 2.75 |
| 5 | H25-O1-C2-C3 32°; O1-C2-C3-N4 -50°; C2-C3-N4-C5 -79°; C3-N4-C5-C6 72°; C2-C3-C16-C17 55°; C17 on C18 equatorial; C24 on C23 equatorial; hydrogen bond N4-H···N14 2.19 Å | 3.26 |

**OC[C@@H](Nc1cccc2ccc(Cl)nc12)[C@@H]1C[C@H]2CCCC[C@H]2C1**

| conformer | shape | ΔE (kcal/mol) |
| --- | --- | --- |
| 1 | H25-O1-C2-C3 -55°; O1-C2-C3-N4 54°; C2-C3-N4-C5 -121°; C3-N4-C5-C6 39°; C2-C3-C16-C17 -71°; C17 on C18 axial; C24 on C23 equatorial; hydrogen bond N4-H···N14 2.15 Å | 0.00 |
| 2 | H25-O1-C2-C3 -55°; O1-C2-C3-N4 54°; C2-C3-N4-C5 -121°; C3-N4-C5-C6 39°; C2-C3-C16-C17 177°; C17 on C18 axial; C24 on C23 equatorial; hydrogen bond N4-H···N14 2.16 Å | 0.51 |
| 3 | H25-O1-C2-C3 53°; O1-C2-C3-N4 -59°; C2-C3-N4-C5 -93°; C3-N4-C5-C6 22°; C2-C3-C16-C17 176°; C17 on C18 axial; C24 on C23 equatorial | 0.86 |
| 4 | H25-O1-C2-C3 54°; O1-C2-C3-N4 -55°; C2-C3-N4-C5 -99°; C3-N4-C5-C6 27°; C2-C3-C16-C17 -77°; C17 on C18 axial; C24 on C23 equatorial; hydrogen bond N4-H···N14 2.15 Å | 1.99 |
| 5 | H25-O1-C2-C3 37°; O1-C2-C3-N4 -40°; C2-C3-N4-C5 -91°; C3-N4-C5-C6 21°; C2-C3-C16-C17 63°; C17 on C18 axial; C24 on C23 equatorial | 3.41 |